Computed conformers (gas phase, atoms numbered as in the SMILES, hydrogens last, machine-learned potential, ±0.1 kcal/mol)

NC(=O)[C@@H]1C(=O)NC(=O)[C@H]1Cc1ccccc1:

| conformer | shape | energy above the lowest (kcal/mol) |
| --- | --- | --- |
| 1 | H18-N1-C2-O3 -7°; N1-C2-C4-C5 -42°; C8-C10-C11-C12 69°; C10-C11-C12-C13 97°; hydrogen bond N1-H···O6 2.07 Å | 0.00 |
| 2 | H18-N1-C2-O3 -163°; N1-C2-C4-C5 -54°; C8-C10-C11-C12 174°; C10-C11-C12-C13 56°; hydrogen bond N1-H···O6 2.15 Å | 1.80 |
| 3 | H18-N1-C2-O3 -165°; N1-C2-C4-C5 -43°; C8-C10-C11-C12 -82°; C10-C11-C12-C13 -76°; hydrogen bond N1-H···O6 2.07 Å | 3.07 |

COC[C@@H](CN)CCc1ccccc1:

| conformer | shape | energy above the lowest (kcal/mol) |
| --- | --- | --- |
| 1 | C1-O2-C3-C4 -178°; O2-C3-C4-C5 -64°; C3-C4-C5-N6 80°; C4-C5-N6-H23 -59°; C3-C4-C7-C8 175°; hydrogen bond N6-H···O2 2.24 Å | 0.00 |
| 2 | C1-O2-C3-C4 178°; O2-C3-C4-C5 52°; C3-C4-C5-N6 58°; C4-C5-N6-H23 -79°; C3-C4-C7-C8 175° | 0.47 |
| 3 | C1-O2-C3-C4 -179°; O2-C3-C4-C5 -71°; C3-C4-C5-N6 71°; C4-C5-N6-H23 -45°; C3-C4-C7-C8 58°; hydrogen bond N6-H···O2 2.28 Å | 0.74 |
| 4 | C1-O2-C3-C4 178°; O2-C3-C4-C5 171°; C3-C4-C5-N6 66°; C4-C5-N6-H23 79°; C3-C4-C7-C8 174° | 1.00 |
| 5 | C1-O2-C3-C4 -179°; O2-C3-C4-C5 -66°; C3-C4-C5-N6 74°; C4-C5-N6-H23 -43°; C3-C4-C7-C8 169°; hydrogen bond N6-H···O2 2.24 Å | 1.57 |

C=C[C@@H]1CC[C@@H]1c1ccco1:

| conformer | shape | energy above the lowest (kcal/mol) |
| --- | --- | --- |
| 1 | C1-C2-C3-C4 -128°; C5-C6-C7-C8 144° | 0.00 |
| 2 | C1-C2-C3-C4 -132°; C5-C6-C7-C8 -1° | 0.21 |
| 3 | C1-C2-C3-C4 -11°; C5-C6-C7-C8 -2° | 0.36 |

COC(=O)Cc1cccc(/C=C/c2cccnc2)c1:

| conformer | shape | energy above the lowest (kcal/mol) |
| --- | --- | --- |
| 1 | C1-O2-C3-O4 2°; O2-C3-C5-C6 86°; C3-C5-C6-C7 79°; C9-C10-C11-C12 -177°; C11-C12-C13-C14 1° | 0.00 |
| 2 | C1-O2-C3-O4 3°; O2-C3-C5-C6 84°; C3-C5-C6-C7 92°; C9-C10-C11-C12 -169°; C11-C12-C13-C14 8° | 0.03 |
| 3 | C1-O2-C3-O4 2°; O2-C3-C5-C6 89°; C3-C5-C6-C7 76°; C9-C10-C11-C12 13°; C11-C12-C13-C14 11° | 0.12 |
| 4 | C1-O2-C3-O4 2°; O2-C3-C5-C6 84°; C3-C5-C6-C7 89°; C9-C10-C11-C12 11°; C11-C12-C13-C14 9° | 0.12 |
| 5 | C1-O2-C3-O4 1°; O2-C3-C5-C6 -161°; C3-C5-C6-C7 100°; C9-C10-C11-C12 167°; C11-C12-C13-C14 -10° | 0.73 |

COP(=O)(OC)[C@@H]1CCC[C@@H](S)C1:

| conformer | shape | energy above the lowest (kcal/mol) |
| --- | --- | --- |
| 1 | C1-O2-P3-O4 48°; O2-P3-O5-C6 144°; O2-P3-C7-C8 -67°; C10-C11-S12-H28 62°; P3 on C7 axial; S12 on C11 equatorial | 0.00 |
| 2 | C1-O2-P3-O4 -50°; O2-P3-O5-C6 -145°; O2-P3-C7-C8 -170°; C10-C11-S12-H28 -176°; P3 on C7 equatorial; S12 on C11 axial | 0.55 |
| 3 | C1-O2-P3-O4 -48°; O2-P3-O5-C6 -146°; O2-P3-C7-C8 -171°; C10-C11-S12-H28 -57°; P3 on C7 equatorial; S12 on C11 axial | 0.81 |
| 4 | C1-O2-P3-O4 -50°; O2-P3-O5-C6 -141°; O2-P3-C7-C8 -53°; C10-C11-S12-H28 -179°; P3 on C7 equatorial; S12 on C11 axial | 1.01 |
| 5 | C1-O2-P3-O4 -33°; O2-P3-O5-C6 74°; O2-P3-C7-C8 -173°; C10-C11-S12-H28 60°; P3 on C7 axial; S12 on C11 equatorial | 1.27 |

COP(=O)(OC)[C@@H]1CCC[C@H](S)C1:

| conformer | shape | energy above the lowest (kcal/mol) |
| --- | --- | --- |
| 1 | C1-O2-P3-O4 47°; O2-P3-O5-C6 158°; O2-P3-C7-C8 52°; C10-C11-S12-H28 -63°; P3 on C7 equatorial; S12 on C11 equatorial | 0.00 |
| 2 | C1-O2-P3-O4 -18°; O2-P3-O5-C6 76°; O2-P3-C7-C8 -64°; C10-C11-S12-H28 -179°; P3 on C7 equatorial; S12 on C11 equatorial | 0.04 |
| 3 | C1-O2-P3-O4 48°; O2-P3-O5-C6 145°; O2-P3-C7-C8 -68°; C10-C11-S12-H28 59°; P3 on C7 equatorial; S12 on C11 equatorial | 0.07 |
| 4 | C1-O2-P3-O4 -14°; O2-P3-O5-C6 75°; O2-P3-C7-C8 57°; C10-C11-S12-H28 -60°; P3 on C7 equatorial; S12 on C11 equatorial | 0.16 |
| 5 | C1-O2-P3-O4 176°; O2-P3-O5-C6 86°; O2-P3-C7-C8 -59°; C10-C11-S12-H28 -64°; P3 on C7 equatorial; S12 on C11 equatorial | 1.36 |